Calculated bond dissociation enthalpy by substituent (isolated molecules, 298.15 K, machine-learned potential, ±3 kJ/mol)

{"substituent": "ethyl", "molecule": "CCc1ccc2cccc(Cl)c2c1", "product": "CCc1[c]cc2cccc(Cl)c2c1 + [H]", "bond_dissociation_enthalpy_kj_per_mol": 472}
{"substituent": "H", "molecule": "1-chloronaphthalene (Clc1cccc2ccccc12)", "product": "Clc1cccc2c[c]ccc12 + [H]", "bond_dissociation_enthalpy_kj_per_mol": 473}
{"substituent": "methyl", "molecule": "Cc1ccc2cccc(Cl)c2c1", "product": "Cc1[c]cc2cccc(Cl)c2c1 + [H]", "bond_dissociation_enthalpy_kj_per_mol": 472}
{"substituent": "formyl", "molecule": "O=Cc1ccc2cccc(Cl)c2c1", "product": "O=Cc1[c]cc2cccc(Cl)c2c1 + [H]", "bond_dissociation_enthalpy_kj_per_mol": 481}
{"substituent": "carboxy", "molecule": "O=C(O)c1ccc2cccc(Cl)c2c1", "product": "O=C(O)c1[c]cc2cccc(Cl)c2c1 + [H]", "bond_dissociation_enthalpy_kj_per_mol": 479}
{"substituent": "aminomethyl", "molecule": "NCc1ccc2cccc(Cl)c2c1", "product": "NCc1[c]cc2cccc(Cl)c2c1 + [H]", "bond_dissociation_enthalpy_kj_per_mol": 473}
{"substituent": "cyclopropyl", "molecule": "Clc1cccc2ccc(C3CC3)cc12", "product": "Clc1cccc2c[c]c(C3CC3)cc12 + [H]", "bond_dissociation_enthalpy_kj_per_mol": 469}
{"substituent": "ethynyl", "molecule": "C#Cc1ccc2cccc(Cl)c2c1", "product": "C#Cc1[c]cc2cccc(Cl)c2c1 + [H]", "bond_dissociation_enthalpy_kj_per_mol": 478}

{"substituent": "carboxy", "molecule": "NC(=O)c1cccc(C(=O)OCC(=O)O)c1", "product": "NC(=O)c1cccc(C([O])=O)c1 + [CH2]C(=O)O", "bond_dissociation_enthalpy_kj_per_mol": 349}
{"substituent": "methoxy", "molecule": "COCOC(=O)c1cccc(C(N)=O)c1", "product": "[CH2]OC + NC(=O)c1cccc(C([O])=O)c1", "bond_dissociation_enthalpy_kj_per_mol": 378}
{"substituent": "methyl", "molecule": "CCOC(=O)c1cccc(C(N)=O)c1", "product": "[CH2]C + NC(=O)c1cccc(C([O])=O)c1", "bond_dissociation_enthalpy_kj_per_mol": 378}
{"substituent": "methoxycarbonyl", "molecule": "COC(=O)COC(=O)c1cccc(C(N)=O)c1", "product": "[CH2]C(=O)OC + NC(=O)c1cccc(C([O])=O)c1", "bond_dissociation_enthalpy_kj_per_mol": 350}
{"substituent": "acetoxy", "molecule": "CC(=O)OCOC(=O)c1cccc(C(N)=O)c1", "product": "[CH2]OC(C)=O + NC(=O)c1cccc(C([O])=O)c1", "bond_dissociation_enthalpy_kj_per_mol": 380}
{"substituent": "cyano", "molecule": "N#CCOC(=O)c1cccc(C(N)=O)c1", "product": "[CH2]C#N + NC(=O)c1cccc(C([O])=O)c1", "bond_dissociation_enthalpy_kj_per_mol": 322}
{"substituent": "isopropyl", "molecule": "CC(C)COC(=O)c1cccc(C(N)=O)c1", "product": "[CH2]C(C)C + NC(=O)c1cccc(C([O])=O)c1", "bond_dissociation_enthalpy_kj_per_mol": 381}
{"substituent": "hydroxy", "molecule": "NC(=O)c1cccc(C(=O)OCO)c1", "product": "NC(=O)c1cccc(C([O])=O)c1 + [CH2]O", "bond_dissociation_enthalpy_kj_per_mol": 392}

{"substituent": "phenyl", "molecule": "NC(=O)C1CN(c2ccccc2)CCO1", "product": "NC(=O)[C]1CN(c2ccccc2)CCO1 + [H]", "bond_dissociation_enthalpy_kj_per_mol": 377}
{"substituent": "amino", "molecule": "NC(=O)C1CN(N)CCO1", "product": "NC(=O)[C]1CN(N)CCO1 + [H]", "bond_dissociation_enthalpy_kj_per_mol": 380}
{"substituent": "vinyl", "molecule": "C=CN1CCOC(C(N)=O)C1", "product": "C=CN1CCO[C](C(N)=O)C1 + [H]", "bond_dissociation_enthalpy_kj_per_mol": 377}
{"substituent": "methoxycarbonyl", "molecule": "COC(=O)N1CCOC(C(N)=O)C1", "product": "COC(=O)N1CCO[C](C(N)=O)C1 + [H]", "bond_dissociation_enthalpy_kj_per_mol": 378}
{"substituent": "chloro", "molecule": "NC(=O)C1CN(Cl)CCO1", "product": "NC(=O)[C]1CN(Cl)CCO1 + [H]", "bond_dissociation_enthalpy_kj_per_mol": 378}
{"substituent": "nitro", "molecule": "NC(=O)C1CN([N+](=O)[O-])CCO1", "product": "NC(=O)[C]1CN([N+](=O)[O-])CCO1 + [H]", "bond_dissociation_enthalpy_kj_per_mol": 379}
{"substituent": "carboxy", "molecule": "NC(=O)C1CN(C(=O)O)CCO1", "product": "NC(=O)[C]1CN(C(=O)O)CCO1 + [H]", "bond_dissociation_enthalpy_kj_per_mol": 378}
{"substituent": "cyano", "molecule": "N#CN1CCOC(C(N)=O)C1", "product": "N#CN1CCO[C](C(N)=O)C1 + [H]", "bond_dissociation_enthalpy_kj_per_mol": 380}